## Calculated proton affinities (isolated molecules, 298.15 K, ±0.5 kcal/mol)

### O=C(O)Nc1cccs1

{"ion_formed": "OC(=[OH+])Nc1cccs1", "atom": "O", "proton_affinity_kcal_per_mol": 202.1}

### O=CN(C(=O)O)C1CC1

{"ion_formed": "O=C(O)N(C=[OH+])C1CC1", "atom": "O", "proton_affinity_kcal_per_mol": 202.6}
{"ion_formed": "O=CN(C(O)=[OH+])C1CC1", "atom": "O", "proton_affinity_kcal_per_mol": 201.1}

### C#CCC(O)C(=O)CO

{"ion_formed": "C#CCC(O)C(=[OH+])CO", "atom": "O", "proton_affinity_kcal_per_mol": 197.3}
{"ion_formed": "C#CCC([OH2+])C(=O)CO", "atom": "O", "proton_affinity_kcal_per_mol": 194.1}
{"ion_formed": "C#CCC(O)C(=O)C[OH2+]", "atom": "O", "proton_affinity_kcal_per_mol": 191.6}

### C=CC(O)C(=O)CO

{"ion_formed": "C=CC(O)C(=[OH+])CO", "atom": "O", "proton_affinity_kcal_per_mol": 197.7}
{"ion_formed": "C=CC([OH2+])C(=O)CO", "atom": "O", "proton_affinity_kcal_per_mol": 192.2}

### C=CCC(O)C(=O)CO

{"ion_formed": "C=CCC(O)C(=[OH+])CO", "atom": "O", "proton_affinity_kcal_per_mol": 199.7}
{"ion_formed": "C=CCC([OH2+])C(=O)CO", "atom": "O", "proton_affinity_kcal_per_mol": 196.6}

### CC(C)C(O)C(=O)CO

{"ion_formed": "CC(C)C(O)C(=[OH+])CO", "atom": "O", "proton_affinity_kcal_per_mol": 199.5}
{"ion_formed": "CC(C)C([OH2+])C(=O)CO", "atom": "O", "proton_affinity_kcal_per_mol": 193.8}